# Conformers of CCP(=O)(O)O, computed (gas phase, atoms numbered as in the SMILES, hydrogens last, ±0.4 kJ/mol)

conformer: shape, relative energy (kJ/mol)
- 1: C1-C2-P3-O4 57°; C2-P3-O5-H12 -141°; C2-P3-O6-H13 141°, 0.0
- 2: C1-C2-P3-O4 59°; C2-P3-O5-H12 -148°; C2-P3-O6-H13 134°, 0.0
- 3: C1-C2-P3-O4 -180°; C2-P3-O5-H12 129°; C2-P3-O6-H13 -155°, 1.0
- 4: C1-C2-P3-O4 -60°; C2-P3-O5-H12 81°; C2-P3-O6-H13 141°, 9.6